Calculated bond lengths and angles (gas phase, atoms numbered as in the SMILES, hydrogens last):

O[C@@H]([C@H]1CCC[C@@H]2SCC[C@@H]2C1)[C@@]12CCC[C@H]1CNCC2

bond,length (Å)
O1-C2,1.430
C2-C3,1.542
C3-C4,1.528
C4-C5,1.530
C5-C6,1.524
C6-C7,1.527
C7-S8,1.833
S8-C9,1.826
C9-C10,1.532
C10-C11,1.530
C11-C12,1.534
C2-C13,1.550
C13-C14,1.534
C14-C15,1.544
C15-C16,1.551
C16-C17,1.530
C17-C18,1.514
C18-N19,1.463
N19-C20,1.463
C20-C21,1.532
C12-C3,1.536
C17-C13,1.541
C11-C7,1.536
C21-C13,1.536
O1-H22,0.959
C2-H23,1.092
C3-H24,1.093
C4-H25,1.095
C4-H26,1.093
C5-H27,1.093
C5-H28,1.091
C6-H29,1.094
C6-H30,1.093
C7-H31,1.092
C9-H32,1.087
C9-H33,1.089
C10-H34,1.091
C10-H35,1.091
C11-H36,1.091
C12-H37,1.092
C12-H38,1.090
C14-H39,1.088
C14-H40,1.093
C15-H41,1.088
C15-H42,1.089
C16-H43,1.089
C16-H44,1.090
C17-H45,1.096
C18-H46,1.091
C18-H47,1.103
N19-H48,1.011
C20-H49,1.090
C20-H50,1.098
C21-H51,1.092
C21-H52,1.092

angle,value (degrees)
O1-C2-C3,107.5
O1-C2-C13,114.5
C3-C2-C13,113.4
C2-C3-C4,110.0
C2-C3-C12,113.9
C4-C3-C12,112.7
C3-C4-C5,114.3
C4-C5-C6,112.0
C5-C6-C7,117.2
C6-C7-S8,111.5
C6-C7-C11,120.2
S8-C7-C11,104.7
C7-S8-C9,93.4
S8-C9-C10,106.0

CN(C)[C@@H]1C[C@@H](CO)N[C@H](S(C)(=O)=O)C1

bond,length (Å)
C1-N2,1.456
N2-C3,1.457
N2-C4,1.464
C4-C5,1.529
C5-C6,1.524
C6-C7,1.524
C7-O8,1.420
C6-N9,1.464
N9-C10,1.445
C10-S11,1.793
S11-C12,1.765
S11=O13,1.435
S11=O14,1.436
C10-C15,1.519
C15-C4,1.528
C1-H16,1.088
C1-H17,1.086
C1-H18,1.102
C3-H19,1.086
C3-H20,1.102
C3-H21,1.088
C4-H22,1.107
C5-H23,1.092
C5-H24,1.089
C6-H25,1.092
C7-H26,1.094
C7-H27,1.093
O8-H28,0.957
N9-H29,1.015
C10-H30,1.102
C12-H31,1.086
C12-H32,1.085
C12-H33,1.087
C15-H34,1.087
C15-H35,1.092

angle,value (degrees)
C1-N2-C3,108.5
C1-N2-C4,111.6
C3-N2-C4,111.5
N2-C4-C5,111.0
N2-C4-C15,110.6
C5-C4-C15,108.3
C4-C5-C6,113.3
C5-C6-C7,112.3
C5-C6-N9,110.6
C7-C6-N9,112.7
C6-C7-O8,106.5
C6-N9-C10,112.6
N9-C10-S11,108.3
N9-C10-C15,111.6

O=C(/C=C(\O)CO)CCF

bond,length (Å)
O1=C2,1.240
C2-C3,1.440
C3=C4,1.360
C4-O5,1.322
C4-C6,1.501
C6-O7,1.407
C2-C8,1.513
C8-C9,1.509
C9-F10,1.390
C3-H11,1.077
O5-H12,0.994
C6-H13,1.089
C6-H14,1.093
O7-H15,0.959
C8-H16,1.093
C8-H17,1.089
C9-H18,1.088
C9-H19,1.087

angle,value (degrees)
O1-C2-C3,122.2
O1-C2-C8,118.7
C3-C2-C8,119.2
C2-C3-C4,119.9
C3-C4-O5,123.3
C3-C4-C6,124.3
O5-C4-C6,112.4
C4-C6-O7,114.0
C2-C8-C9,111.5
C8-C9-F10,109.0